# Binding of pairs of molecules (calculated, isolated molecules, best geometry found, against the relaxed molecules far apart, from a machine-learned potential, ±0.1 kcal/mol)

pair: energy gained on contact (kcal/mol)
methane, C with hydrogen, [H][H]: 0.2
CC[C@@H](S)Cl with methane, C: 1.5
CP(C)CC=S with methane, C: 1.6
ethylene, C=C with methyl formate, COC=O: 2.1
methyl formate, COC=O with fluoromethane, CF: 3.3
CB(C)CF with acetylene, C#C: 3.4
C[C@@H](C=O)CO with dimethyl sulfide, CSC: 4.0
NC[C@@H](Br)CF with benzonitrile, N#Cc1ccccc1: 4.5
C[SiH2]C(=O)O with fluoromethane, CF: 6.2
NC(=O)NCF with hydrogen chloride, Cl: 9.2
N-methylacetamide, CNC(C)=O with N-methylacetamide, CNC(C)=O: 11.2
O=C1C[C@@H](Cl)N1 with 2-pyridone, O=c1cccc[nH]1: 17.0

7
C and [H][H], energy gained on contact 0.2 kcal/mol
C 0.837 0.519 0.075
H 0.235 0.407 0.972
H 1.346 -0.416 -0.139
H 0.196 0.783 -0.760
H 1.572 1.304 0.228
H -2.432 -1.403 -0.082
H -1.753 -1.194 -0.294

17
CC[C@@H](S)Cl and C, energy gained on contact 1.5 kcal/mol
C 0.656 -0.385 -1.851
C 0.033 0.726 -1.021
C -1.231 0.298 -0.295
S -1.850 1.535 0.855
Cl -2.491 -0.189 -1.483
H 0.880 -1.254 -1.230
H -0.013 -0.704 -2.647
H 1.587 -0.045 -2.301
H -0.205 1.587 -1.648
H 0.735 1.066 -0.257
H -1.047 -0.587 0.310
H -1.915 2.524 -0.044
C 0.972 -0.913 2.322
H 0.651 0.124 2.360
H 1.630 -1.122 3.160
H 0.104 -1.565 2.379
H 1.504 -1.097 1.392

20
CP(C)CC=S and C, energy gained on contact 1.6 kcal/mol
C 1.023 2.260 0.460
P 1.175 1.416 -1.157
C 1.621 -0.273 -0.580
C -0.625 1.188 -1.627
C -1.389 0.412 -0.630
S -2.322 1.031 0.542
H 0.372 1.734 1.159
H 2.022 2.334 0.891
H 0.643 3.269 0.313
H 1.020 -0.614 0.262
H 2.667 -0.257 -0.277
H 1.526 -0.982 -1.402
H -0.612 0.677 -2.591
H -1.036 2.189 -1.754
H -1.251 -0.667 -0.673
C -0.967 -2.741 1.412
H -0.856 -3.059 0.378
H -1.502 -3.507 1.965
H 0.016 -2.600 1.853
H -1.525 -1.809 1.456